Enthalpies of homolysis (computed, isolated molecules, 298.15 K, ±0.5 kcal/mol)

CC(=O)CCC(O)O

bond  radicals formed                          enthalpy of homolysis (kcal/mol)
C-C   C[C]=O (acetyl radical) + [CH2]CC(O)O    85.8
C-C   [CH3] (methyl radical) + O=[C]CCC(O)O    86.6
C-C   [CH2]C(C)=O + [CH2]C(O)O                 87.9
C-H   CC(=O)[CH]CC(O)O + [H] (hydrogen atom)   92.1
C-C   [CH2]CC(C)=O + O[CH]O                    93.7
C-H   CC(=O)CC[C](O)O + [H] (hydrogen atom)    94.4
C-H   [CH2]C(=O)CCC(O)O + [H] (hydrogen atom)  96.5
C-O   CC(=O)CC[CH]O + [OH] (hydroxyl radical)  98.9
C-H   CC(=O)C[CH]C(O)O + [H] (hydrogen atom)   99.4
O-H   CC(=O)CCC([O])O + [H] (hydrogen atom)    107.9

CC(=O)NC(O)CC=O

bond  radicals formed                             enthalpy of homolysis (kcal/mol)
C-C   CC(=O)N[CH]O + [CH2]C=O                     78.9
C-C   [CH2]C(O)NC(C)=O + [CH]=O (formyl radical)  85.3
C-H   CC(=O)N[C](O)CC=O + [H] (hydrogen atom)     90.3
C-H   CC(=O)NC(O)C[C]=O + [H] (hydrogen atom)     90.5
C-C   [CH3] (methyl radical) + O=[C]NC(O)CC=O     90.7
C-H   CC(=O)NC(O)[CH]C=O + [H] (hydrogen atom)    93.3
C-O   CC(=O)N[CH]CC=O + [OH] (hydroxyl radical)   94.3
C-N   CC([NH])=O + O=CC[CH]O                      97.1
C-N   C[C]=O (acetyl radical) + [NH]C(O)CC=O      97.3
C-H   [CH2]C(=O)NC(O)CC=O + [H] (hydrogen atom)   99.1
O-H   CC(=O)NC([O])CC=O + [H] (hydrogen atom)     108.5
N-H   CC(=O)[N]C(O)CC=O + [H] (hydrogen atom)     108.7

CC(=O)NC(O)Cc1ccc(F)cc1

bond  radicals formed                                    enthalpy of homolysis (kcal/mol)
C-C   CC(=O)N[CH]O + [CH2]c1ccc(F)cc1                    74.5
C-C   [CH3] (methyl radical) + O=[C]NC(O)Cc1ccc(F)cc1    90.1
C-H   CC(=O)N[C](O)Cc1ccc(F)cc1 + [H] (hydrogen atom)    91.7
C-H   CC(=O)NC(O)[CH]c1ccc(F)cc1 + [H] (hydrogen atom)   91.8
C-O   CC(=O)N[CH]Cc1ccc(F)cc1 + [OH] (hydroxyl radical)  95.6
C-N   C[C]=O (acetyl radical) + [NH]C(O)Cc1ccc(F)cc1     98.2
C-H   [CH2]C(=O)NC(O)Cc1ccc(F)cc1 + [H] (hydrogen atom)  99.0
C-N   CC([NH])=O + O[CH]Cc1ccc(F)cc1                     99.1
C-C   [CH2]C(O)NC(C)=O + Fc1cc[c]cc1                     105.9
O-H   CC(=O)NC([O])Cc1ccc(F)cc1 + [H] (hydrogen atom)    108.2
N-H   CC(=O)[N]C(O)Cc1ccc(F)cc1 + [H] (hydrogen atom)    108.5
C-H   CC(=O)NC(O)Cc1[c]cc(F)cc1 + [H] (hydrogen atom)    112.5
C-H   CC(=O)NC(O)Cc1c[c]c(F)cc1 + [H] (hydrogen atom)    115.2
C-F   CC(=O)NC(O)Cc1cc[c]cc1 + [F] (fluorine atom)       126.5

CC(=O)NCC(O)CCl

bond  radicals formed                            enthalpy of homolysis (kcal/mol)
C-C   [CH2]NC(C)=O + O[CH]CCl                    82.8
C-C   CC(=O)NC[CH]O + [CH2]Cl                    85.2
C-Cl  [CH2]C(O)CNC(C)=O + [Cl] (chlorine atom)   87.5
C-C   [CH3] (methyl radical) + O=[C]NCC(O)CCl    90.4
C-H   CC(=O)NC[C](O)CCl + [H] (hydrogen atom)    90.5
C-H   CC(=O)N[CH]C(O)CCl + [H] (hydrogen atom)   95.3
C-N   C[C]=O (acetyl radical) + [NH]CC(O)CCl     98.2
C-O   CC(=O)NC[CH]CCl + [OH] (hydroxyl radical)  98.3
C-H   CC(=O)NCC(O)[CH]Cl + [H] (hydrogen atom)   99.4
C-N   CC([NH])=O + [CH2]C(O)CCl                  99.5
C-H   [CH2]C(=O)NCC(O)CCl + [H] (hydrogen atom)  99.5
N-H   CC(=O)[N]CC(O)CCl + [H] (hydrogen atom)    108.9
O-H   CC(=O)NCC([O])CCl + [H] (hydrogen atom)    109.7

CC(=O)NCC(O)[Si](C)(C)C

bond  radicals formed                                    enthalpy of homolysis (kcal/mol)
C-C   [CH2]NC(C)=O + C[Si](C)(C)[CH]O                    77.0
C-Si  CC(=O)NC[CH]O + C[Si](C)C                          79.9
C-H   CC(=O)NC[C](O)[Si](C)(C)C + [H] (hydrogen atom)    86.1
C-C   [CH3] (methyl radical) + C[Si](C)(C)C(O)CN[C]=O    89.5
C-O   CC(=O)NC[CH][Si](C)(C)C + [OH] (hydroxyl radical)  90.8
C-H   CC(=O)N[CH]C(O)[Si](C)(C)C + [H] (hydrogen atom)   91.7
C-Si  CC(=O)NCC(O)[Si](C)C + [CH3] (methyl radical)      91.8
O-H   CC(=O)NCC([O])[Si](C)(C)C + [H] (hydrogen atom)    94.0
C-N   CC([NH])=O + [CH2]C(O)[Si](C)(C)C                  95.4
C-N   C[C]=O (acetyl radical) + C[Si](C)(C)C(O)C[NH]     96.8
C-H   [CH2]C(=O)NCC(O)[Si](C)(C)C + [H] (hydrogen atom)  98.5
C-H   [CH2][Si](C)(C)C(O)CNC(C)=O + [H] (hydrogen atom)  100.5
N-H   CC(=O)[N]CC(O)[Si](C)(C)C + [H] (hydrogen atom)    106.3

CC(=O)NCCO

bond  radicals formed                          enthalpy of homolysis (kcal/mol)
C-C   [CH2]NC(C)=O + [CH2]O                    82.4
C-C   [CH3] (methyl radical) + O=[C]NCCO       89.3
C-H   CC(=O)NC[CH]O + [H] (hydrogen atom)      92.4
C-H   CC(=O)N[CH]CO + [H] (hydrogen atom)      93.7
C-N   C[C]=O (acetyl radical) + [NH]CCO        96.6
C-O   [CH2]CNC(C)=O + [OH] (hydroxyl radical)  96.8
C-N   CC([NH])=O + [CH2]CO                     97.9
C-H   [CH2]C(=O)NCCO + [H] (hydrogen atom)     98.6
O-H   CC(=O)NCC[O] + [H] (hydrogen atom)       105.9
N-H   CC(=O)[N]CCO + [H] (hydrogen atom)       107.3

CC(=O)OC(C)O

bond  radicals formed                         enthalpy of homolysis (kcal/mol)
C-C   CC(=O)O[CH]O + [CH3] (methyl radical)   92.3
C-O   CC([O])=O + C[CH]O                      94.6
C-C   [CH3] (methyl radical) + CC(O)O[C]=O    94.9
C-H   C[C](O)OC(C)=O + [H] (hydrogen atom)    97.3
C-H   [CH2]C(=O)OC(C)O + [H] (hydrogen atom)  98.5
C-O   C[C]=O (acetyl radical) + CC([O])O      100.6
C-O   C[CH]OC(C)=O + [OH] (hydroxyl radical)  102.5
C-H   [CH2]C(O)OC(C)=O + [H] (hydrogen atom)  104.3
O-H   CC(=O)OC(C)[O] + [H] (hydrogen atom)    108.9

CC(=O)OC(O)CCC(=O)O

bond  radicals formed                                enthalpy of homolysis (kcal/mol)
C-C   [CH2]C(O)OC(C)=O + [CH2]C(=O)O                 88.7
C-O   CC([O])=O + O=C(O)CC[CH]O                      91.7
C-C   CC(=O)O[CH]O + [CH2]CC(=O)O                    91.8
C-C   [CH2]CC(O)OC(C)=O + O=[C]O                     93.4
C-C   [CH3] (methyl radical) + O=[C]OC(O)CCC(=O)O    94.9
C-H   CC(=O)OC(O)C[CH]C(=O)O + [H] (hydrogen atom)   94.9
C-H   CC(=O)O[C](O)CCC(=O)O + [H] (hydrogen atom)    97.6
C-H   [CH2]C(=O)OC(O)CCC(=O)O + [H] (hydrogen atom)  98.6
C-O   C[C]=O (acetyl radical) + [O]C(O)CCC(=O)O      99.7
C-H   CC(=O)OC(O)[CH]CC(=O)O + [H] (hydrogen atom)   101.7
C-O   CC(=O)O[CH]CCC(=O)O + [OH] (hydroxyl radical)  102.9
O-H   CC(=O)OC([O])CCC(=O)O + [H] (hydrogen atom)    109.0
C-O   CC(=O)OC(O)CC[C]=O + [OH] (hydroxyl radical)   109.6
O-H   CC(=O)OC(O)CCC([O])=O + [H] (hydrogen atom)    109.9